# Isomers of C7H8O2 (computed, isolated molecules, 298.15 K, machine-learned potential, ±0.4 kcal/mol)

| isomer | ΔH relative to the lowest isomer listed (kcal/mol) |
| --- | --- |
| C=C/C=C/C=C/C(=O)O | 0.0 |
| CCc1cocc1C=O | 1.6 |
| C=C(O)Cc1ccco1 | 9.5 |
| CO[C@H]1C=CC=CC1=O | 18.2 |
| C#C/C=C(\C)C(=O)OC | 26.6 |
| C#CC(=O)CCC(C)=O | 26.6 |
| C#CCC/C(O)=C/C=O | 28.8 |
| C#CC(CC=O)CC=O | 38.0 |